Calculated bond dissociation enthalpy by substituent (gas phase, 298.15 K, machine-learned potential, ±0.5 kcal/mol):

substituent	molecule	product	bond dissociation enthalpy (kcal/mol)
bromo	C=Cc1ccc(Br)cc1	C=Cc1c[c]c(Br)cc1 + [H]	113.9
ethynyl	C#Cc1ccc(C=C)cc1	C#Cc1[c]cc(C=C)cc1 + [H]	113.9
carbamoyl	C=Cc1ccc(C(N)=O)cc1	C=Cc1c[c]c(C(N)=O)cc1 + [H]	110.8
methoxycarbonyl	C=Cc1ccc(C(=O)OC)cc1	C=Cc1c[c]c(C(=O)OC)cc1 + [H]	113.6
ethyl	C=Cc1ccc(CC)cc1	C=Cc1c[c]c(CC)cc1 + [H]	112.6
acetoxy	C=Cc1ccc(OC(C)=O)cc1	C=Cc1c[c]c(OC(C)=O)cc1 + [H]	113.6
dimethylphosphoryl	C=Cc1ccc(P(C)(C)=O)cc1	C=Cc1c[c]c(P(C)(C)=O)cc1 + [H]	111.5
hydroxymethyl	C=Cc1ccc(CO)cc1	C=Cc1c[c]c(CO)cc1 + [H]	113.4
vinyl	C=Cc1ccc(C=C)cc1	C=Cc1[c]cc(C=C)cc1 + [H]	112.1
fluoro	C=Cc1ccc(F)cc1	C=Cc1c[c]c(F)cc1 + [H]	115.0
methylsulfonyl	C=Cc1ccc(S(C)(=O)=O)cc1	C=Cc1c[c]c(S(C)(=O)=O)cc1 + [H]	114.3
cyano	C=Cc1ccc(C#N)cc1	C=Cc1c[c]c(C#N)cc1 + [H]	114.5
hydroxy	C=Cc1ccc(O)cc1	C=Cc1c[c]c(O)cc1 + [H]	114.6
azidocarbonyl	C=Cc1ccc(C(=O)N=[N+]=[N-])cc1	C=Cc1c[c]c(C(=O)N=[N+]=[N-])cc1 + [H]	113.5
phenyl	C=Cc1ccc(-c2ccccc2)cc1	C=Cc1c[c]c(-c2ccccc2)cc1 + [H]	112.4
nitro	C=Cc1ccc([N+](=O)[O-])cc1	C=Cc1c[c]c([N+](=O)[O-])cc1 + [H]	115.5
acetamido	C=Cc1ccc(NC(C)=O)cc1	C=Cc1c[c]c(NC(C)=O)cc1 + [H]	112.8
carboxy	C=Cc1ccc(C(=O)O)cc1	C=Cc1c[c]c(C(=O)O)cc1 + [H]	113.8
4-aminophenyl	C=Cc1ccc(-c2ccc(N)cc2)cc1	C=Cc1c[c]c(-c2ccc(N)cc2)cc1 + [H]	112.2
chloro	C=Cc1ccc(Cl)cc1	C=Cc1c[c]c(Cl)cc1 + [H]	114.4
methoxy	C=Cc1ccc(OC)cc1	C=Cc1c[c]c(OC)cc1 + [H]	112.6
amino	C=Cc1ccc(N)cc1	C=Cc1c[c]c(N)cc1 + [H]	113.0
isopropyl	C=Cc1ccc(C(C)C)cc1	C=Cc1c[c]c(C(C)C)cc1 + [H]	112.5
dimethylamino	C=Cc1ccc(N(C)C)cc1	C=Cc1c[c]c(N(C)C)cc1 + [H]	111.3
cyclopropyl	C=Cc1ccc(C2CC2)cc1	C=Cc1c[c]c(C2CC2)cc1 + [H]	112.1
benzyl	C=Cc1ccc(Cc2ccccc2)cc1	C=Cc1c[c]c(Cc2ccccc2)cc1 + [H]	112.7
aminomethyl	C=Cc1ccc(CN)cc1	C=Cc1c[c]c(CN)cc1 + [H]	112.3
formyl	C=Cc1ccc(C=O)cc1	C=Cc1c[c]c(C=O)cc1 + [H]	113.3
methylthio	C=Cc1ccc(SC)cc1	C=Cc1c[c]c(SC)cc1 + [H]	112.2
tert-butyl	C=Cc1ccc(C(C)(C)C)cc1	C=Cc1c[c]c(C(C)(C)C)cc1 + [H]	111.2
azido	C=Cc1ccc(N=[N+]=[N-])cc1	C=Cc1c[c]c(N=[N+]=[N-])cc1 + [H]	113.6
dimethoxyphosphoryloxy	C=Cc1ccc(OP(=O)(OC)OC)cc1	C=Cc1c[c]c(OP(=O)(OC)OC)cc1 + [H]	114.7
H	C=Cc1ccccc1	C=Cc1c[c]ccc1 + [H]	112.5
methyl	C=Cc1ccc(C)cc1	C=Cc1c[c]c(C)cc1 + [H]	112.5
acetyl	C=Cc1ccc(C(C)=O)cc1	C=Cc1c[c]c(C(C)=O)cc1 + [H]	111.8
mercapto	C=Cc1ccc(S)cc1	C=Cc1c[c]c(S)cc1 + [H]	112.9
trifluoromethyl	C=Cc1ccc(C(F)(F)F)cc1	C=Cc1c[c]c(C(F)(F)F)cc1 + [H]	114.2